Conformers (computed, isolated molecules, atoms numbered as in the SMILES, hydrogens last, ±0.1 kcal/mol)

C=COCC(=C)C#N:

conformer: shape | energy above the lowest (kcal/mol)
1: C1-C2-O3-C4 0°; C2-O3-C4-C5 179°; O3-C4-C5-C6 -1° | 0.00
2: C1-C2-O3-C4 6°; C2-O3-C4-C5 -82°; O3-C4-C5-C6 -6° | 0.58
3: C1-C2-O3-C4 -2°; C2-O3-C4-C5 -176°; O3-C4-C5-C6 -120° | 1.06
4: C1-C2-O3-C4 171°; C2-O3-C4-C5 -80°; O3-C4-C5-C6 -4° | 1.63
5: C1-C2-O3-C4 -1°; C2-O3-C4-C5 -75°; O3-C4-C5-C6 135° | 1.78

15
C=COCC(=C)C#N conformer 1, 0.00 kcal/mol
C 0.44 -2.61 0.55
C -0.63 -1.84 0.76
O -0.77 -0.53 0.46
C 0.34 0.09 -0.15
C 0.01 1.52 -0.43
C -1.16 2.10 -0.15
C 1.07 2.27 -1.04
N 1.95 2.84 -1.53
H 0.39 -3.64 0.85
H 1.35 -2.26 0.10
H -1.53 -2.22 1.22
H 0.60 -0.42 -1.08
H 1.21 0.03 0.51
H -1.33 3.14 -0.38
H -1.95 1.53 0.31

15
C=COCC(=C)C#N conformer 2, 0.58 kcal/mol
C -1.92 0.79 -0.18
C -1.84 -0.53 -0.01
O -0.79 -1.25 0.49
C 0.29 -0.51 1.02
C 1.25 -0.04 -0.05
C 1.18 -0.38 -1.34
C 2.30 0.82 0.43
N 3.12 1.50 0.87
H -1.12 1.47 0.06
H -2.84 1.20 -0.57
H -2.65 -1.20 -0.28
H 0.81 -1.19 1.69
H -0.08 0.34 1.60
H 1.91 -0.02 -2.04
H 0.38 -1.02 -1.68

15
C=COCC(=C)C#N conformer 3, 1.06 kcal/mol
C -2.17 0.05 1.62
C -1.37 1.04 1.24
O -0.30 0.96 0.41
C 0.00 -0.33 -0.08
C 1.25 -0.23 -0.90
C 1.31 -0.55 -2.19
C 2.44 0.22 -0.21
N 3.38 0.57 0.36
H -2.98 0.28 2.29
H -2.06 -0.97 1.29
H -1.50 2.06 1.58
H -0.81 -0.70 -0.70
H 0.15 -1.02 0.76
H 2.23 -0.49 -2.75
H 0.42 -0.88 -2.71

15
C=COCC(=C)C#N conformer 4, 1.63 kcal/mol
C -0.88 -2.62 -0.31
C -0.39 -1.56 0.32
O 0.79 -0.98 -0.07
C 1.07 0.25 0.56
C 0.32 1.40 -0.07
C -0.47 1.29 -1.14
C 0.50 2.67 0.58
N 0.69 3.67 1.14
H -1.79 -3.07 0.05
H -0.38 -3.05 -1.16
H -0.87 -1.11 1.18
H 2.14 0.42 0.46
H 0.83 0.21 1.63
H -0.97 2.15 -1.55
H -0.59 0.33 -1.62

O=C(O)Cc1nccc(Br)n1:

1: O1-C2-O3-H12 0°; O1-C2-C4-C5 0°; C2-C4-C5-N6 -90° | 0.00
2: O1-C2-O3-H12 175°; O1-C2-C4-C5 -145°; C2-C4-C5-N6 -44°; hydrogen bond O3-H···N6 1.83 Å | 0.36
3: O1-C2-O3-H12 175°; O1-C2-C4-C5 -142°; C2-C4-C5-N6 133°; hydrogen bond O3-H···N11 1.86 Å | 0.67
4: O1-C2-O3-H12 -180°; O1-C2-C4-C5 0°; C2-C4-C5-N6 89° | 5.10

16
O=C(O)Cc1nccc(Br)n1 conformer 1, 0.00 kcal/mol
O -1.58 -1.14 1.47
C -2.10 -0.87 0.42
O -3.37 -1.20 0.11
C -1.44 -0.15 -0.73
C -0.03 0.22 -0.39
N 0.17 1.40 0.18
C 1.43 1.68 0.52
C 2.48 0.81 0.29
C 2.14 -0.38 -0.33
Br 3.49 -1.64 -0.72
N 0.91 -0.70 -0.68
H -3.73 -1.65 0.89
H -2.02 0.74 -0.95
H -1.46 -0.81 -1.60
H 1.60 2.65 0.98
H 3.50 1.05 0.57

16
O=C(O)Cc1nccc(Br)n1 conformer 2, 0.36 kcal/mol
O -0.62 -2.95 -2.19
C -0.23 -2.32 -1.24
O 0.96 -2.55 -0.69
C -1.10 -1.26 -0.58
C -0.41 -0.04 -0.03
N 0.72 -0.22 0.65
C 1.31 0.87 1.15
C 0.79 2.14 0.97
C -0.39 2.20 0.24
Br -1.20 3.87 -0.07
N -0.99 1.14 -0.26
H 1.12 -1.89 0.01
H -1.60 -1.76 0.25
H -1.86 -0.95 -1.29
H 2.23 0.71 1.70
H 1.26 3.02 1.37

16
O=C(O)Cc1nccc(Br)n1 conformer 3, 0.67 kcal/mol
O 2.12 1.28 -2.73
C 1.39 1.29 -1.78
O 0.36 2.13 -1.70
C 1.65 0.40 -0.57
C 0.44 -0.20 0.09
N 0.48 -1.50 0.38
C -0.60 -2.00 0.99
C -1.71 -1.24 1.30
C -1.64 0.10 0.95
Br -3.08 1.25 1.31
N -0.58 0.62 0.35
H -0.15 1.94 -0.90
H 2.15 1.03 0.17
H 2.33 -0.39 -0.87
H -0.57 -3.06 1.22
H -2.58 -1.65 1.79

16
O=C(O)Cc1nccc(Br)n1 conformer 4, 5.10 kcal/mol
O 0.98 1.99 1.14
C 0.24 2.32 0.27
O 0.04 3.63 -0.01
C -0.55 1.36 -0.61
C -0.27 -0.06 -0.23
N -1.03 -0.59 0.72
C -0.72 -1.84 1.08
C 0.33 -2.54 0.52
C 1.03 -1.88 -0.48
Br 2.45 -2.75 -1.35
N 0.75 -0.65 -0.86
H -0.59 3.72 -0.73
H -0.27 1.53 -1.65
H -1.61 1.57 -0.49
H -1.34 -2.28 1.86
H 0.58 -3.55 0.82

C[C@H]1CC[C@H]2[C@H](C1)S[C@]1([Si](C)(C)C)CC[C@H]21:

1: S8-C9-Si10-C11 179°; C1 on C2 equatorial; C16 on C5 equatorial; S8 on C6 equatorial | 0.00
2: S8-C9-Si10-C11 -62° | 7.78

C[C@H]1CC[C@H]2[C@@H]3CC[C@]3([Si](C)(C)C)S[C@H]2C1:

1: C8-C9-Si10-C11 45°; C1 on C2 equatorial; C6 on C5 axial; S14 on C15 equatorial | 0.00
2: C8-C9-Si10-C11 -74° | 3.81
3: C8-C9-Si10-C11 -76° | 5.15
4: C8-C9-Si10-C11 -76° | 6.80

C[C@H]1CC[C@H]2[C@@H]3CC[C@@]3([Si](C)(C)C)S[C@H]2C1:

1: C8-C9-Si10-C11 -41°; C1 on C2 equatorial; C6 on C5 axial; S14 on C15 equatorial | 0.00
2: C8-C9-Si10-C11 -167° | 0.57

O=P(O)(O)Oc1cccc(CC(F)(F)F)c1:

1: O1-P2-O3-H17 -15°; O1-P2-O4-H18 -12°; O1-P2-O5-C6 -64°; P2-O5-C6-C7 -142°; C9-C10-C11-C12 89° | 0.00
2: O1-P2-O3-H17 -20°; O1-P2-O4-H18 -15°; O1-P2-O5-C6 -60°; P2-O5-C6-C7 57°; C9-C10-C11-C12 -91° | 0.13
3: O1-P2-O3-H17 13°; O1-P2-O4-H18 17°; O1-P2-O5-C6 60°; P2-O5-C6-C7 -62°; C9-C10-C11-C12 92° | 0.13
4: O1-P2-O3-H17 -15°; O1-P2-O4-H18 -18°; O1-P2-O5-C6 -61°; P2-O5-C6-C7 57°; C9-C10-C11-C12 92° | 0.18
5: O1-P2-O3-H17 -13°; O1-P2-O4-H18 -176°; O1-P2-O5-C6 -56°; P2-O5-C6-C7 -121°; C9-C10-C11-C12 -91° | 0.93